# Reaction enthalpies from bond strengths (computed, isolated molecules, 298.15 K, bond dissociation enthalpies in kJ/mol, machine-learned potential, ±2 kJ/mol)

OB(O)OCc1ccc(C(F)(F)F)cc1 + F -> OB(O)OCc1ccc(F)cc1 + FC(F)F; broken C-C in OB(O)OCc1ccc(C(F)(F)F)cc1 463, F-H in F 570; formed C-F in OB(O)OCc1ccc(F)cc1 530, C-H in FC(F)F 446; ΔH 1033 - 976 = 57 kJ/mol

OB(O)OCc1ccc(Cl)cc1 + CCl -> CCOB(O)O + Clc1ccc(Cl)cc1; broken C-C in OB(O)OCc1ccc(Cl)cc1 423, C-Cl in CCl 350; formed C-C in CCOB(O)O 371, C-Cl in Clc1ccc(Cl)cc1 406; ΔH 773 - 777 = -4 kJ/mol

OB(O)OCc1ccc(F)cc1 + [H][H] -> COB(O)O + Fc1ccccc1; broken C-C in OB(O)OCc1ccc(F)cc1 424, H-H in [H][H] 435; formed C-H in COB(O)O 409, C-H in Fc1ccccc1 476; ΔH 859 - 885 = -26 kJ/mol